**Geometry and vibrations (calculated, isolated molecules, Å, at the energy minimum)**

O/N=C/NNc1cncnc1NO, C5H8N6O2

Vibrational wavenumbers, cm⁻¹: 30, 74, 126, 139, 177, 193, 243, 257, 293, 320, 342, 406, 418, 450, 500, 514, 565, 581, 640, 647, 734, 767, 800, 825, 903, 944, 959, 964, 997, 1008, 1071, 1075, 1156, 1195, 1255, 1270, 1294, 1334, 1356, 1439, 1441, 1452, 1487, 1503, 1533, 1570, 1626, 1649, 1716, 3165, 3181, 3197, 3412, 3496, 3576, 3606, 3847
Zero-point energy: 417 kJ/mol
Entropy at 298.15 K (vibrations below 60 cm^-1 counted as 60): 446.9 J/(mol K)
Rotational constants (GHz): 1.153, 0.626, 0.458

21
O/N=C/NNc1cncnc1NO C5H8N6O2
O 0.23 -3.52 -0.66
N 0.11 -2.13 -0.85
C -1.03 -1.86 -1.37
N -1.43 -0.57 -1.60
N -0.47 0.46 -1.50
C -0.37 1.03 -0.20
C -1.37 1.81 0.32
N -1.28 2.41 1.52
C -0.15 2.23 2.17
N 0.89 1.49 1.77
C 0.78 0.88 0.60
N 1.84 0.12 0.16
O 2.83 -0.09 1.14
H 1.08 -3.61 -0.24
H -1.75 -2.64 -1.61
H -2.03 -0.45 -2.40
H 0.43 0.12 -1.82
H -2.28 1.97 -0.24
H -0.04 2.72 3.13
H 1.52 -0.79 -0.19
H 2.51 0.45 1.88

O/N=C\NNc1cncnc1NO, C5H8N6O2

Vibrational wavenumbers, cm⁻¹: 42, 58, 66, 137, 165, 176, 242, 277, 300, 329, 357, 402, 410, 489, 503, 573, 592, 634, 637, 664, 718, 726, 794, 826, 895, 905, 923, 934, 943, 985, 1064, 1137, 1166, 1223, 1269, 1278, 1309, 1343, 1344, 1351, 1405, 1447, 1473, 1492, 1531, 1552, 1635, 1640, 1737, 3204, 3209, 3235, 3470, 3502, 3553, 3574, 3860
Zero-point energy: 417 kJ/mol
Entropy at 298.15 K (vibrations below 60 cm^-1 counted as 60): 455.4 J/(mol K)
Rotational constants (GHz): 1.570, 0.397, 0.327

21
O/N=C\NNc1cncnc1NO C5H8N6O2
O -0.25 4.21 0.90
N 0.95 3.72 1.47
C 1.03 2.47 1.25
N 0.13 1.73 0.51
N 0.13 0.36 0.76
C -0.04 -0.45 -0.38
C 0.03 -0.03 -1.68
N -0.13 -0.88 -2.72
C -0.36 -2.14 -2.42
N -0.43 -2.66 -1.19
C -0.27 -1.82 -0.18
N -0.37 -2.31 1.11
O -0.47 -3.72 1.17
H -0.24 5.13 1.15
H 1.90 1.94 1.62
H -0.77 2.17 0.37
H -0.53 0.10 1.50
H 0.22 1.01 -1.92
H -0.50 -2.83 -3.24
H 0.42 -2.04 1.69
H -0.45 -3.98 0.23

O/N=C\NNc1nc(C(F)(F)F)ns1, C4H4F3N5OS

Vibrational wavenumbers, cm⁻¹: 28, 35, 48, 79, 126, 142, 184, 240, 266, 312, 355, 369, 374, 399, 475, 536, 547, 574, 593, 628, 669, 690, 695, 751, 762, 815, 830, 900, 928, 953, 1177, 1201, 1208, 1245, 1249, 1312, 1335, 1349, 1427, 1441, 1488, 1549, 1607, 1737, 3236, 3553, 3562, 3858
Zero-point energy: 286 kJ/mol
Entropy at 298.15 K (vibrations below 60 cm^-1 counted as 60): 479.9 J/(mol K)
Rotational constants (GHz): 2.042, 0.235, 0.224

18
O/N=C\NNc1nc(C(F)(F)F)ns1 C4H4F3N5OS
O 0.74 -3.69 2.26
N 0.12 -4.04 1.03
C -0.20 -2.98 0.40
N 0.07 -1.69 0.83
N -0.75 -0.70 0.30
C -0.11 0.40 -0.19
N -0.72 1.51 -0.49
C 0.23 2.35 -1.01
C -0.21 3.72 -1.44
F 0.79 4.42 -1.95
F -1.17 3.64 -2.36
F -0.70 4.41 -0.41
N 1.47 1.98 -1.12
S 1.58 0.43 -0.54
H 0.90 -4.54 2.66
H -0.68 -3.08 -0.56
H 0.28 -1.61 1.82
H -1.64 -0.53 0.75

O/N=C/Nc1c(O)nnc2cnoc12, C6H5N5O3

Vibrational wavenumbers, cm⁻¹: 39, 90, 104, 131, 182, 251, 270, 286, 304, 347, 381, 386, 485, 493, 522, 557, 569, 580, 616, 642, 682, 732, 779, 816, 850, 895, 920, 954, 1002, 1059, 1144, 1187, 1215, 1238, 1257, 1296, 1313, 1389, 1423, 1448, 1489, 1530, 1568, 1632, 1685, 1728, 3190, 3260, 3610, 3779, 3852
Zero-point energy: 336 kJ/mol
Entropy at 298.15 K (vibrations below 60 cm^-1 counted as 60): 443.8 J/(mol K)
Rotational constants (GHz): 1.053, 0.525, 0.350

19
O/N=C/Nc1c(O)nnc2cnoc12 C6H5N5O3
O -3.85 -1.94 0.10
N -3.06 -1.11 0.92
C -1.95 -0.87 0.33
N -1.03 -0.08 0.99
C 0.17 0.32 0.48
C 1.02 1.17 1.22
O 0.55 1.54 2.43
N 2.20 1.63 0.86
N 2.74 1.31 -0.32
C 2.00 0.51 -1.07
C 2.24 -0.05 -2.37
N 1.25 -0.79 -2.77
O 0.28 -0.78 -1.73
C 0.75 -0.00 -0.74
H -4.65 -2.04 0.63
H -1.70 -1.25 -0.65
H -1.28 0.27 1.90
H 1.23 2.11 2.82
H 3.09 0.08 -3.02

O/N=C/Nc1cccc2nnccc12, C9H8N4O

Vibrational wavenumbers, cm⁻¹: 46, 63, 116, 149, 178, 230, 250, 300, 330, 376, 404, 436, 473, 498, 526, 551, 582, 615, 647, 676, 768, 774, 826, 837, 851, 905, 912, 964, 985, 993, 1000, 1039, 1072, 1107, 1126, 1190, 1210, 1261, 1286, 1287, 1306, 1332, 1392, 1431, 1440, 1483, 1501, 1546, 1590, 1632, 1664, 1719, 3162, 3193, 3195, 3207, 3214, 3222, 3603, 3854
Zero-point energy: 434 kJ/mol
Entropy at 298.15 K (vibrations below 60 cm^-1 counted as 60): 443.5 J/(mol K)
Rotational constants (GHz): 1.559, 0.385, 0.310

22
O/N=C/Nc1cccc2nnccc12 C9H8N4O
O 2.01 -2.26 3.78
N 2.20 -1.55 2.59
C 1.07 -1.14 2.15
N 1.02 -0.30 1.06
C -0.05 -0.30 0.16
C -1.03 -1.27 0.15
C -2.11 -1.20 -0.75
C -2.21 -0.19 -1.67
C -1.20 0.81 -1.70
N -1.34 1.79 -2.64
N -0.47 2.76 -2.70
C 0.56 2.80 -1.81
C 0.77 1.85 -0.84
C -0.14 0.78 -0.77
H 2.89 -2.56 3.99
H 0.13 -1.37 2.65
H 1.92 -0.04 0.70
H -0.96 -2.11 0.83
H -2.87 -1.97 -0.72
H -3.01 -0.13 -2.39
H 1.21 3.65 -1.92
H 1.60 1.95 -0.16

O/N=C\Nc1cccc2nnccc12, C9H8N4O

Vibrational wavenumbers, cm⁻¹: 41, 56, 101, 144, 176, 240, 276, 303, 345, 401, 450, 461, 475, 508, 552, 575, 580, 620, 674, 704, 767, 814, 825, 836, 848, 898, 907, 911, 937, 983, 993, 1038, 1072, 1107, 1128, 1191, 1210, 1266, 1286, 1304, 1322, 1331, 1351, 1413, 1439, 1483, 1501, 1551, 1590, 1633, 1665, 1730, 3190, 3193, 3206, 3214, 3222, 3236, 3641, 3863
Zero-point energy: 435 kJ/mol
Entropy at 298.15 K (vibrations below 60 cm^-1 counted as 60): 441.6 J/(mol K)
Rotational constants (GHz): 1.322, 0.453, 0.340

22
O/N=C\Nc1cccc2nnccc12 C9H8N4O
O 0.98 3.64 1.37
N 1.22 3.70 -0.03
C 0.90 2.58 -0.55
N 0.43 1.49 0.14
C -0.08 0.34 -0.45
C -0.54 0.30 -1.75
C -1.04 -0.90 -2.31
C -1.11 -2.05 -1.58
C -0.66 -2.04 -0.24
N -0.75 -3.21 0.46
N -0.33 -3.28 1.69
C 0.21 -2.19 2.27
C 0.34 -0.97 1.65
C -0.12 -0.86 0.33
H 1.25 4.51 1.66
H 1.04 2.48 -1.62
H 0.36 1.61 1.13
H -0.56 1.20 -2.34
H -1.38 -0.89 -3.33
H -1.50 -2.97 -1.98
H 0.55 -2.34 3.29
H 0.80 -0.14 2.18